## Heats of reaction (calculated, gas phase, 298.15 K, ±0.03 eV)

| reaction | type | ΔH (eV) | ΔG (eV) |
| --- | --- | --- | --- |
| CC(C)(C)C1CCN(CO)C(=O)C1 ⇌ CC(C)(C)C1CCN(C=O)C(=O)C1 + hydrogen ([H][H]) | loss of hydrogen from the alcohol | 0.421 | 0.038 |
| NC(=O)CC(=O)NCF + methane (C) ⇌ CCC(=O)NCF + formamide (NC=O) | exchange of groups with methane | 0.468 | 0.369 |
| C#Cc1cc(Cl)c(S(C)(=O)=O)o1 + chlorine (ClCl) ⇌ C#Cc1cc(Cl)c(S(=O)(=O)CCl)o1 + hydrogen chloride (Cl) | chlorination of a saturated carbon | -0.977 | -0.943 |
| CN(C)CC(N)(O)Cl ⇌ CN(C)C=C(N)Cl + water (O) | loss of water | 0.672 | 0.150 |
| C=Cc1cscc1C#N + hydrogen chloride (Cl) ⇌ CC(Cl)c1cscc1C#N | addition of hydrogen chloride to the C=C bond | -0.576 | -0.106 |
| CN=CCS(C)(=O)=O + methane (C) ⇌ CC=NC + dimethyl sulfone (CS(C)(=O)=O) | exchange of groups with methane | 0.104 | 0.039 |